Conformers, calculated (isolated molecules, atoms numbered as in the SMILES, hydrogens last, ±0.1 kcal/mol)

**OC[C@H]1CC[C@]2(O)c3ncoc3O[C@H]2C1**

conformer: shape | ΔE (kcal/mol)
1: H16-O1-C2-C3 177°; O1-C2-C3-C4 175°; C5-C6-O7-H24 -166°; C2 on C3 equatorial; O7 on C6 axial; C8 on C6 equatorial; O13 on C14 equatorial | 0.00
2: H16-O1-C2-C3 -177°; O1-C2-C3-C4 62°; C5-C6-O7-H24 -164°; C2 on C3 equatorial; O7 on C6 axial; C8 on C6 equatorial; O13 on C14 equatorial | 0.28
3: H16-O1-C2-C3 -71°; O1-C2-C3-C4 177°; C5-C6-O7-H24 -167°; C2 on C3 equatorial; O7 on C6 axial; C8 on C6 equatorial; O13 on C14 equatorial | 0.34
4: H16-O1-C2-C3 64°; O1-C2-C3-C4 -69°; C5-C6-O7-H24 -168°; C2 on C3 equatorial; O7 on C6 axial; C8 on C6 equatorial; O13 on C14 equatorial | 0.55
5: H16-O1-C2-C3 178°; O1-C2-C3-C4 -65°; C5-C6-O7-H24 -169°; C2 on C3 equatorial; O7 on C6 axial; C8 on C6 equatorial; O13 on C14 equatorial | 0.91

**OC[C@H]1CC[C@@]2(O)c3ncoc3O[C@@H]2C1**

1: H16-O1-C2-C3 -178°; O1-C2-C3-C4 -61°; C5-C6-O7-H24 169° | 0.00
2: H16-O1-C2-C3 178°; O1-C2-C3-C4 63°; C5-C6-O7-H24 168° | 0.41
3: H16-O1-C2-C3 -64°; O1-C2-C3-C4 -179°; C5-C6-O7-H24 169° | 0.41
4: H16-O1-C2-C3 -177°; O1-C2-C3-C4 -61°; C5-C6-O7-H24 94° | 0.83
5: H16-O1-C2-C3 178°; O1-C2-C3-C4 63°; C5-C6-O7-H24 89° | 1.12

**OC[C@H]1CC[C@H]2[C@@H](C1)C[C@H](Nc1nnsn1)C[C@@H]2OC(F)(F)F**

1: H24-O1-C2-C3 178°; O1-C2-C3-C4 172°; C9-C10-N11-C12 167°; C10-N11-C12-N13 167°; C17-C18-O19-C20 98° | 0.00
2: H24-O1-C2-C3 180°; O1-C2-C3-C4 172°; C9-C10-N11-C12 158°; C10-N11-C12-N13 -171°; C17-C18-O19-C20 99° | 0.29
3: H24-O1-C2-C3 -179°; O1-C2-C3-C4 -67°; C9-C10-N11-C12 170°; C10-N11-C12-N13 -19°; C17-C18-O19-C20 98° | 0.59
4: H24-O1-C2-C3 69°; O1-C2-C3-C4 60°; C9-C10-N11-C12 68°; C10-N11-C12-N13 -167°; C17-C18-O19-C20 101° | 0.73
5: H24-O1-C2-C3 -70°; O1-C2-C3-C4 178°; C9-C10-N11-C12 169°; C10-N11-C12-N13 166°; C17-C18-O19-C20 102° | 1.45

**OC[C@H]1CC[C@H]2[C@@H](C1)C[C@@H](Nc1nnsn1)C[C@H]2OC(F)(F)F**

1: H24-O1-C2-C3 -179°; O1-C2-C3-C4 176°; C9-C10-N11-C12 -167°; C10-N11-C12-N13 -167°; C17-C18-O19-C20 -108°; C2 on C3 equatorial; C18 on C6 equatorial; C9 on C7 axial; C5 on C6 axial; C8 on C7 equatorial; N11 on C10 equatorial; O19 on C18 equatorial | 0.00
2: H24-O1-C2-C3 -180°; O1-C2-C3-C4 63°; C9-C10-N11-C12 -167°; C10-N11-C12-N13 -166°; C17-C18-O19-C20 -133°; C2 on C3 equatorial; C18 on C6 equatorial; C9 on C7 axial; C5 on C6 axial; C8 on C7 equatorial; N11 on C10 equatorial; O19 on C18 equatorial | 0.18
3: H24-O1-C2-C3 178°; O1-C2-C3-C4 -62°; C9-C10-N11-C12 -70°; C10-N11-C12-N13 165°; C17-C18-O19-C20 -130°; C2 on C3 equatorial; C18 on C6 equatorial; C9 on C7 axial; C5 on C6 axial; C8 on C7 equatorial; N11 on C10 equatorial; O19 on C18 equatorial | 0.37
4: H24-O1-C2-C3 -71°; O1-C2-C3-C4 63°; C9-C10-N11-C12 -70°; C10-N11-C12-N13 167°; C17-C18-O19-C20 -132°; C2 on C3 equatorial; C18 on C6 equatorial; C9 on C7 axial; C5 on C6 axial; C8 on C7 equatorial; N11 on C10 equatorial; O19 on C18 equatorial | 0.40
5: H24-O1-C2-C3 180°; O1-C2-C3-C4 175°; C9-C10-N11-C12 -69°; C10-N11-C12-N13 -21°; C17-C18-O19-C20 -109°; C2 on C3 equatorial; C18 on C6 equatorial; C9 on C7 axial; C5 on C6 axial; C8 on C7 equatorial; N11 on C10 equatorial; O19 on C18 equatorial | 0.81